A relaxed molecule, computed positions (Å). Atoms in no particular order

atom x y z
H1 -3.384 0.186 0.002
C2 0.269 -2.598 -0.492
C3 -0.297 0.977 -1.851
C4 -0.722 1.670 0.413
C5 0.755 4.523 -1.457
C6 2.187 -2.909 2.884
C7 0.237 3.219 -1.155
H8 -0.322 0.218 -2.620
H9 2.295 -0.814 3.393
H10 -1.156 -2.093 -1.926
H11 -1.072 1.447 1.412
H12 0.577 -3.446 -1.090
H13 2.688 -3.393 3.706
H14 -0.194 3.698 0.893
H15 1.040 -0.303 1.148
C16 1.265 -1.300 1.497
O17 -3.399 -1.220 -1.433
C18 0.200 2.237 -2.147
S19 1.557 -3.834 1.595
C20 -0.227 2.935 0.129
N21 1.173 5.575 -1.698
C22 -2.840 -0.574 -0.586
C23 -1.355 -0.681 -0.254
C24 1.965 -1.573 2.702
H25 -1.284 -0.828 0.828
H26 0.560 2.466 -3.140
C27 0.963 -2.434 0.780
C28 -0.722 -1.833 -0.969
C29 -0.758 0.679 -0.568

Bonds of each atom but hydrogen, with their lengths:
C2: H12 1.082, C27 1.458, C28 1.340
C3: H8 1.081, C18 1.386, C29 1.395
C4: H11 1.082, C20 1.388, C29 1.395
C5: C7 1.435, N21 1.157
C6: H13 1.077, S19 1.707, C24 1.366
C7: C5 1.435, C18 1.396, C20 1.394
C16: H15 1.080, C24 1.420, C27 1.375
O17: C22 1.203
C18: C3 1.386, C7 1.396, H26 1.081
S19: C6 1.707, C27 1.725
C20: C4 1.388, C7 1.394, H14 1.080
N21: C5 1.157
C22: H1 1.104, O17 1.203, C23 1.525
C23: C22 1.525, H25 1.094, C28 1.496, C29 1.518
C24: C6 1.366, H9 1.078, C16 1.420
C27: C2 1.458, C16 1.375, S19 1.725
C28: C2 1.340, H10 1.082, C23 1.496
C29: C3 1.395, C4 1.395, C23 1.518

Double bonds: C2=C28, O17=C22
Triple bond: C5#N21
Aromatic bonds: C3:C18, C3:C29, C4:C20, C4:C29, C6:S19, C6:C24, C7:C18, C7:C20, C16:C24, C16:C27, S19:C27

SMILES: N#Cc1ccc([C@@H](C=O)/C=C\c2cccs2)cc1

Atoms in the order of the SMILES: N21, C5, C7, C20, C4, C29, C23, C22, O17, C28, C2, C27, C16, C24, C6, S19, C3, C18